Computed electron affinities of radicals (isolated molecules, 298.15 K, ±2 kJ/mol)

radical	anion	electron affinity (kJ/mol)
C[CH]C(=O)Nc1cccc(OC)c1	C[CH-]C(=O)Nc1cccc(OC)c1	169.0
CCC(=O)[N]c1cccc(OC)c1	CCC(=O)[N-]c1cccc(OC)c1	268.1